# Calculated isomers (isolated molecules, 298.15 K, machine-learned potential, ±0.4 kcal/mol)

## C8H11F

{"isomer": "C=CCC=C=CCCF", "enthalpy_above_the_lowest_of_these_kcal_per_mol": 22.8}
{"isomer": "C#CC[C@H](F)CC(=C)C", "enthalpy_above_the_lowest_of_these_kcal_per_mol": 17.5}
{"isomer": "C#C[C@H]1CCCC[C@@H]1F", "enthalpy_above_the_lowest_of_these_kcal_per_mol": 0.0}

## C4H8O3S2

{"isomer": "COCC(=S)S(C)(=O)=O", "enthalpy_above_the_lowest_of_these_kcal_per_mol": 26.7}
{"isomer": "C[S@](=O)CC(=O)[C@H](O)S", "enthalpy_above_the_lowest_of_these_kcal_per_mol": 7.2}
{"isomer": "CS(=O)(=O)C/C(O)=C/S", "enthalpy_above_the_lowest_of_these_kcal_per_mol": 0.9}
{"isomer": "CS(=O)(=O)/C=C(\\O)CS", "enthalpy_above_the_lowest_of_these_kcal_per_mol": 0.0}

## C16H24N2O3S

{"isomer": "CNc1ccc(C(=O)[C@H]2CS[C@@]2(CCO)N(O)C(C)C)cc1", "enthalpy_above_the_lowest_of_these_kcal_per_mol": 3.0}
{"isomer": "CNc1ccc(C(=O)[C@H]2CS[C@]2(CCO)N(O)C(C)C)cc1", "enthalpy_above_the_lowest_of_these_kcal_per_mol": 0.0}